# Computed bonds broken and formed (isolated molecules, 298.15 K, bond dissociation enthalpies in kJ/mol, from a machine-learned potential, ±2 kJ/mol)

OOC1CC(Cl)CO1 + CCl → C + OOC1CC(Cl)(Cl)CO1
Broken: H-C in OOC1CC(Cl)CO1 405.6, C-Cl in CCl 349.7
Formed: H-C in C 438.0, C-Cl in OOC1CC(Cl)(Cl)CO1 327.4
ΔH = 755.3 - 765.4 = -10.1 kJ/mol